## Calculated bonds broken and formed (isolated molecules, 298.15 K, bond dissociation enthalpies in kcal/mol, from a machine-learned potential, ±0.5 kcal/mol)

COC(CF)(CC(=O)O)OC + water (O) → methanol (CO) + COC(O)(CF)CC(=O)O; broken C-O in COC(CF)(CC(=O)O)OC 82.9, O-H in water (O) 118.6; formed C-O in methanol (CO) 91.8, O-H in COC(O)(CF)CC(=O)O 110.0; ΔH 201.5 - 201.8 = -0.3 kcal/mol